Reaction enthalpies from bond strengths, computed (gas phase, 298.15 K, bond dissociation enthalpies in kJ/mol, machine-learned potential, ±3 kJ/mol)

CC(Oc1ncnc(N)n1)S(N)(=O)=O + CCl -> C + CC(Cl)(Oc1ncnc(N)n1)S(N)(=O)=O: ΔH -7.8 kJ/mol
  broken: H-C in CC(Oc1ncnc(N)n1)S(N)(=O)=O 417.3, C-Cl in CCl 349.7
  formed: H-C in C 438.0, C-Cl in CC(Cl)(Oc1ncnc(N)n1)S(N)(=O)=O 336.8